**Proton affinities of CN(C=Cc1ccco1)CS(C)=O, calculated (isolated molecules, 298.15 K, from a machine-learned potential, ±2 kJ/mol)**

{"ion_formed": "C[NH+](C=Cc1ccco1)CS(C)=O", "atom": "N", "proton_affinity_kj_per_mol": 929}
{"ion_formed": "CN(C=Cc1ccco1)CS(C)=[OH+]", "atom": "O", "proton_affinity_kj_per_mol": 909}